**Car cut from lithium fluoride, Li25F25, heated, 1.5 ps at each temperature, computed**

| temperature (K) | bonds left from before heating | pieces | outcome |
| --- | --- | --- | --- |
| 300 | 94% | 1 | bends but holds |
| 700 | 87% | 1 | bends but holds |
| 1100 | 70% | 1 | rearranges |
| 1600 | 44% | 1 | loses its order and draws into a ball |
| 2200 | 26% | 2 | loses its order and sheds a piece |

Pieces at the end of 2200 K: Li19F19 and Li6F6

Relaxed (Å):
F (-2.79, -3.17, 0.20); Li (-1.77, -4.36, -0.52); F (-1.55, -0.69, 0.42); Li (-3.20, -1.59, 0.87); F (-3.35, -0.28, 2.05); Li (-2.84, 3.20, -1.58); F (-2.78, 2.34, -0.08); Li (-2.54, 0.84, 0.88); F (-1.91, 4.45, -2.18); Li (-0.43, 4.86, -1.40); F (-0.18, -3.79, -0.22); Li (-1.00, -2.43, 0.59); F (-0.94, -2.43, 2.46); Li (-1.18, -2.16, 4.24); Li (-1.38, -0.56, 2.33); F (-1.52, -0.39, 4.31); Li (-1.50, 3.09, 0.93); F (-1.32, 1.77, 2.19); Li (-1.57, 1.38, 3.99); F (-0.27, 4.14, 0.33); Li (0.86, -2.11, 2.79); F (0.55, -2.10, 4.74); F (0.59, -0.24, 2.66); Li (0.35, -0.18, 4.59); Li (0.52, 1.61, 2.58); F (0.14, 1.75, 4.51); F (2.68, -1.99, 3.03); Li (2.33, -1.76, 4.77); Li (2.48, -0.05, 2.86); F (2.25, 0.03, 4.89); F (2.32, 1.91, 2.87); Li (1.95, 1.78, 4.61); Li (1.55, -4.14, -0.58); F (2.81, -3.15, 0.19); Li (3.49, -1.90, 1.30); F (3.35, -0.01, 1.31); F (2.87, 3.25, 0.29); Li (3.43, 1.86, 1.29); Li (1.49, 4.22, -0.02); Li (3.56, -5.33, -2.13); F (1.92, -5.41, -1.73); F (4.88, -4.36, -1.74); Li (4.53, -3.17, -0.53); F (5.14, -1.78, 0.44); Li (4.99, -0.02, 0.46); F (4.37, 4.05, -2.10); Li (4.45, 3.08, -0.66); F (5.08, 1.75, 0.35); Li (2.89, 4.78, -2.37); F (1.34, 5.06, -1.63)


**Horse cut from gold, Au66**

Root-mean-square spreads of the atoms along three axes (Å): as cut 5.9 × 3.7 × 1.9, relaxed 4.8 × 2.5 × 2.1

Energy released: 26.1 eV, error not measured